Conformers (computed, gas phase, atoms numbered as in the SMILES, hydrogens last, ±0.1 kcal/mol)

**CCOc1ccccc1Oc1ccccc1[P@@](C)CC(F)(F)F**

| conformer | shape | relative energy (kcal/mol) |
| --- | --- | --- |
| 1 | C1-C2-O3-C4 180°; C2-O3-C4-C5 -1°; C8-C9-O10-C11 106°; C9-O10-C11-C12 -16°; C15-C16-P17-C18 8° | 0.00 |
| 2 | C1-C2-O3-C4 77°; C2-O3-C4-C5 7°; C8-C9-O10-C11 107°; C9-O10-C11-C12 -17°; C15-C16-P17-C18 9° | 1.33 |
| 3 | C1-C2-O3-C4 72°; C2-O3-C4-C5 17°; C8-C9-O10-C11 -118°; C9-O10-C11-C12 26°; C15-C16-P17-C18 122° | 1.74 |
| 4 | C1-C2-O3-C4 74°; C2-O3-C4-C5 13°; C8-C9-O10-C11 -119°; C9-O10-C11-C12 29°; C15-C16-P17-C18 12° | 2.65 |

**N#C[C@@H](F)Cc1ccco1**

| conformer | shape | relative energy (kcal/mol) |
| --- | --- | --- |
| 1 | C2-C3-C5-C6 66°; C3-C5-C6-C7 -108° | 0.00 |
| 2 | C2-C3-C5-C6 176°; C3-C5-C6-C7 112° | 0.27 |
| 3 | C2-C3-C5-C6 63°; C3-C5-C6-C7 92° | 1.05 |
| 4 | C2-C3-C5-C6 -62°; C3-C5-C6-C7 85° | 1.27 |